**Heats of reaction, calculated (gas phase, 298.15 K, from a machine-learned potential, ±0.6 kcal/mol)**

| reaction | ΔH (kcal/mol) | Gibbs energy of reaction (kcal/mol) |
| --- | --- | --- |
| COCCCC(=O)O + C (methane) → CCCC(=O)O + COC (dimethyl ether) | 5.9 | 4.6 |